Vibrations of CCC/C(O)=C/c1ccc(OC)cc1, C12H16O2 (computed, isolated molecules, harmonic):

Harmonic vibrations (cm^-1): 33, 42, 52, 83, 95, 121, 166, 216, 238, 260, 277, 304, 353, 366, 420, 438, 451, 499, 515, 548, 601, 642, 672, 729, 761, 785, 808, 827, 848, 866, 878, 900, 925, 957, 987, 1030, 1054, 1083, 1099, 1114, 1127, 1168, 1183, 1196, 1212, 1235, 1247, 1287, 1296, 1318, 1330, 1344, 1371, 1385, 1408, 1422, 1449, 1479, 1480, 1498, 1506, 1507, 1511, 1518, 1554, 1617, 1662, 1722, 3022, 3034, 3037, 3050, 3084, 3090, 3096, 3112, 3118, 3159, 3173, 3178, 3186, 3205, 3218, 3776
Zero-point energy: 161.0 kcal/mol
Entropy at 298.15 K (vibrations below 60 cm^-1 counted as 60): 499.5 J/(mol K)
Rotational constants (GHz): 2.010, 0.267, 0.251